## Reaction enthalpies from bond strengths (computed, isolated molecules, 298.15 K, bond dissociation enthalpies in kJ/mol, machine-learned potential, ±2 kJ/mol)

OCC1(F)CCC(S)C1 + [H][H] -> F + OCC1CCC(S)C1: ΔH -54 kJ/mol
  broken: F-C in OCC1(F)CCC(S)C1 481, H-H in [H][H] 435
  formed: F-H in F 570, C-H in OCC1CCC(S)C1 400